## Electron affinities of radicals (calculated, gas phase, 298.15 K, ±0.6 kcal/mol)

{"radical": "[CH2]C(=O)Oc1cccc(NC(=O)CC(C)C)c1", "anion": "[CH2-]C(=O)Oc1cccc(NC(=O)CC(C)C)c1", "electron_affinity_kcal_per_mol": 54.2}
{"radical": "CC(=O)Oc1cccc([N]C(=O)CC(C)C)c1", "anion": "CC(=O)Oc1cccc([N-]C(=O)CC(C)C)c1", "electron_affinity_kcal_per_mol": 68.6}
{"radical": "CC(=O)Oc1cccc(NC(=O)[CH]C(C)C)c1", "anion": "CC(=O)Oc1cccc(NC(=O)[CH-]C(C)C)c1", "electron_affinity_kcal_per_mol": 45.2}